Calculated positions (Å), relaxed positions (Å), forces (eV/Å, ±0.009) and work on the way back, half of force times distance (eV), distorted molecules. Atoms in the order of the SMILES, hydrogens last

C/N=C(\CC(C)(C)C)c1ccccc1

atom x y z x0 y0 z0 Fx Fy Fz work
C1 -0.840 2.125 -2.253 -0.813 2.194 -2.174 2.966 2.730 1.197 0.182
N2 0.118 1.881 -1.144 0.137 1.940 -1.114 -1.612 5.596 -2.156 0.117
C3 0.445 0.780 -0.781 0.412 0.760 -0.706 -0.006 -5.798 2.304 0.144
C4 -0.182 -0.555 -1.309 -0.187 -0.530 -1.221 -1.749 2.108 2.440 0.138
C5 -1.513 -1.112 -0.418 -1.393 -1.064 -0.413 4.228 3.942 0.353 0.349
C6 -1.765 -2.380 -1.093 -1.873 -2.340 -1.102 -7.325 1.071 -0.025 0.417
C7 -1.078 -1.259 1.096 -1.000 -1.395 1.026 0.559 -6.534 -1.961 0.535
C8 -2.552 0.006 -0.433 -2.529 -0.044 -0.398 -0.180 -8.281 4.044 0.276
C9 1.342 0.681 0.462 1.412 0.680 0.402 1.780 -1.890 -0.256 0.071
C10 1.461 1.752 1.348 1.509 1.742 1.306 0.216 0.668 0.377 -0.006
C11 2.509 1.694 2.409 2.430 1.711 2.342 -6.179 1.745 -4.871 0.422
C12 3.259 0.630 2.429 3.283 0.620 2.488 4.230 1.904 6.310 0.227
C13 3.197 -0.429 1.694 3.204 -0.436 1.590 -0.755 -5.701 -5.542 0.305
C14 2.261 -0.524 0.675 2.270 -0.409 0.559 -2.009 4.411 -0.073 0.249
H15 -1.682 2.613 -1.847 -1.654 2.750 -1.755 -0.972 0.642 0.685 0.062
H16 -0.343 2.929 -2.912 -0.335 2.843 -2.906 -0.819 -1.757 0.487 0.074
H17 -1.176 1.245 -2.656 -1.207 1.316 -2.687 -0.562 -1.798 -1.841 -0.027
H18 -0.596 -0.404 -2.295 -0.501 -0.404 -2.257 0.616 -0.569 -0.377 0.022
H19 0.546 -1.269 -1.115 0.578 -1.307 -1.227 1.176 -1.687 -0.682 0.089
H20 -2.744 -2.783 -0.515 -2.745 -2.747 -0.587 2.278 -0.104 -1.191 0.040
H21 -0.967 -2.981 -1.123 -1.093 -3.102 -1.097 2.718 -2.578 0.227 -0.012
H22 -2.177 -2.243 -2.146 -2.152 -2.144 -2.138 0.708 0.035 1.137 0.015
H23 -0.518 -0.483 1.591 -0.698 -0.506 1.578 -0.989 0.601 0.409 0.079
H24 -0.110 -2.132 1.013 -0.172 -2.104 1.056 -2.668 2.106 0.421 0.121
H25 -2.007 -1.971 1.538 -1.849 -1.844 1.545 2.565 2.507 -0.196 0.361
H26 -3.320 -0.453 0.202 -3.371 -0.435 0.176 -0.615 0.478 -0.364 0.025
H27 -2.865 0.212 -1.295 -2.883 0.168 -1.408 -2.694 1.801 -6.899 0.374
H28 -2.205 0.736 0.072 -2.215 0.894 0.059 2.445 5.390 3.171 0.393
H29 0.769 2.687 1.171 0.850 2.589 1.175 1.576 -1.970 0.496 0.161
H30 2.413 2.535 2.985 2.484 2.537 3.036 0.912 1.525 1.957 0.084
H31 3.979 0.682 3.261 4.002 0.595 3.295 0.148 -0.437 -0.459 0.013
H32 3.887 -1.279 1.569 3.868 -1.283 1.688 0.146 0.734 1.253 0.072
H33 2.336 -1.240 -0.097 2.231 -1.242 -0.129 -0.130 -0.886 -0.373 0.014

Sum of the work: 5.387 eV. Energy above the relaxed shape: 5.574 eV

CC(=O)c1nccc(N(C)C)n1

atom x y z x0 y0 z0 Fx Fy Fz work
C1 -1.975 -2.411 -2.692 -1.876 -2.395 -2.671 6.021 1.388 -0.118 0.308
C2 -1.924 -1.558 -1.392 -1.901 -1.550 -1.427 6.316 -2.133 -6.574 0.179
O3 -2.863 -1.415 -0.798 -2.908 -1.364 -0.785 -7.285 1.516 5.449 0.238
C4 -0.592 -0.954 -1.030 -0.586 -0.924 -0.995 1.384 2.338 2.133 0.077
N5 0.504 -1.142 -1.764 0.470 -1.195 -1.758 -3.292 -2.452 -1.814 0.116
C6 1.607 -0.639 -1.366 1.612 -0.617 -1.354 3.410 1.069 0.565 0.024
C7 1.709 0.139 -0.237 1.704 0.188 -0.243 -2.759 -0.284 0.139 0.000
C8 0.527 0.433 0.523 0.518 0.392 0.498 -0.445 -4.252 -5.513 0.158
N9 0.452 1.118 1.575 0.495 1.139 1.629 3.191 4.414 5.174 0.255
C10 1.668 1.941 2.034 1.665 1.896 2.014 -0.255 -4.628 -1.444 0.119
C11 -0.709 1.509 2.252 -0.769 1.501 2.245 -4.423 0.511 0.503 0.129
N12 -0.628 -0.151 0.078 -0.629 -0.169 0.095 -0.148 -0.865 -0.849 0.001
H13 -2.900 -2.752 -2.897 -2.877 -2.759 -2.867 -3.002 -1.029 -0.482 -0.038
H14 -1.210 -3.249 -2.543 -1.182 -3.224 -2.544 -1.189 0.845 -0.256 -0.006
H15 -1.505 -1.835 -3.587 -1.504 -1.812 -3.512 -0.981 -0.832 1.537 0.048
H16 2.560 -0.855 -1.956 2.488 -0.811 -1.960 -1.443 0.329 0.707 0.058
H17 2.591 0.558 -0.010 2.646 0.636 0.029 3.044 1.313 0.910 0.153
H18 2.532 1.262 2.184 2.527 1.244 2.147 -0.451 0.282 -0.378 0.006
H19 1.505 2.349 2.949 1.460 2.380 2.965 -0.992 1.285 2.435 0.062
H20 1.889 2.639 1.317 1.916 2.667 1.281 0.567 1.798 -1.660 0.063
H21 -0.608 1.600 3.378 -0.639 1.532 3.325 0.264 -0.460 -1.402 0.049
H22 -1.103 2.550 1.918 -1.108 2.482 1.902 0.744 -1.499 0.318 0.047
H23 -1.580 0.771 1.992 -1.519 0.764 1.986 1.725 1.349 0.618 0.046

Sum of the work: 2.087 eV. Energy above the relaxed shape: 2.026 eV

C=C[C@H](OC)OC/C=C/Oc1ccccc1

atom x y z x0 y0 z0 Fx Fy Fz work
C1 -0.528 1.169 -3.336 -0.546 1.153 -3.353 -1.606 -0.311 -1.235 0.027
C2 0.216 2.135 -2.854 0.238 2.108 -2.863 0.904 0.531 0.081 0.002
C3 1.338 1.901 -1.868 1.332 1.888 -1.858 -2.274 -1.108 1.093 0.019
O4 1.301 0.528 -1.424 1.270 0.570 -1.402 0.233 0.930 -0.445 0.011
C5 2.476 0.185 -0.651 2.409 0.204 -0.642 -3.425 0.770 2.080 0.131
O6 1.223 2.845 -0.817 1.296 2.845 -0.822 1.937 -0.547 -0.862 0.073
C7 0.051 2.874 -0.032 0.080 2.899 -0.070 0.291 0.910 -1.012 0.035
C8 0.114 1.912 1.100 0.095 1.970 1.100 2.587 4.945 -0.969 0.119
C9 -0.695 0.966 1.065 -0.726 0.929 1.152 -3.641 -5.830 3.045 0.297
O10 -0.776 0.071 2.223 -0.756 0.082 2.226 -0.093 0.877 -2.085 0.001
C11 -0.954 -1.261 1.859 -0.918 -1.251 1.938 -0.182 2.873 3.950 0.167
C12 -1.401 -2.052 2.917 -1.370 -2.057 2.979 -0.692 -0.225 2.652 0.072
C13 -1.510 -3.438 2.760 -1.526 -3.418 2.769 -0.977 1.350 3.331 0.036
C14 -1.175 -3.919 1.536 -1.240 -3.979 1.526 -0.934 -4.517 0.048 0.166
C15 -0.724 -3.138 0.547 -0.787 -3.164 0.497 0.682 0.800 -4.034 0.069
C16 -0.574 -1.729 0.695 -0.615 -1.795 0.694 -0.770 -5.121 -0.384 0.185
H17 -0.402 0.182 -2.955 -0.438 0.127 -3.032 0.060 -0.596 0.073 0.012
H18 -1.314 1.315 -4.119 -1.303 1.381 -4.089 0.844 0.032 0.876 0.019
H19 0.139 3.160 -3.205 0.132 3.137 -3.189 -0.023 -0.093 0.085 0.002
H20 2.259 2.045 -2.358 2.307 2.070 -2.325 1.333 0.616 -0.263 0.035
H21 2.229 -0.822 -0.267 2.271 -0.831 -0.344 0.808 0.342 -0.515 0.035
H22 3.326 0.322 -1.247 3.317 0.293 -1.244 1.452 -0.163 -0.517 -0.005
H23 2.410 0.867 0.251 2.504 0.827 0.247 0.849 -0.700 -0.911 0.056
H24 0.061 3.970 0.158 -0.001 3.935 0.259 -0.741 -0.883 0.811 0.079
H25 -0.792 2.609 -0.662 -0.774 2.677 -0.712 -0.372 0.210 -0.067 0.005
H26 0.818 2.119 1.857 0.810 2.139 1.895 0.545 -0.216 0.847 0.012
H27 -1.464 0.724 0.353 -1.432 0.702 0.362 0.069 0.200 -0.404 -0.003
H28 -1.626 -1.565 3.959 -1.592 -1.602 3.933 0.438 -0.806 -2.332 0.053
H29 -1.897 -4.077 3.666 -1.878 -4.043 3.578 0.892 1.186 -2.150 0.123
H30 -1.366 -5.030 1.413 -1.365 -5.040 1.367 0.545 1.452 -0.333 0.001
H31 -0.568 -3.574 -0.526 -0.554 -3.590 -0.469 -0.073 0.733 2.248 0.058
H32 -0.217 -1.242 -0.097 -0.236 -1.169 -0.102 1.332 2.358 -2.697 0.080

Sum of the work: 1.973 eV. Energy above the relaxed shape: 1.987 eV